# Conformers of ONc1cc(OCCCC2CCCCC2)on1, calculated (gas phase, atoms numbered as in the SMILES, hydrogens last, ±0.004 eV)

conformer	shape	energy above the lowest (eV)
1	H18-O1-N2-C3 -128°; O1-N2-C3-C4 50°; C4-C5-O6-C7 0°; C5-O6-C7-C8 -174°; O6-C7-C8-C9 79°; C9 on C10 equatorial	0.000
2	H18-O1-N2-C3 -19°; O1-N2-C3-C4 173°; C4-C5-O6-C7 174°; C5-O6-C7-C8 -176°; O6-C7-C8-C9 56°; C9 on C10 equatorial; hydrogen bond O1-H···N17 2.08 Å	0.083
3	H18-O1-N2-C3 -104°; O1-N2-C3-C4 -159°; C4-C5-O6-C7 180°; C5-O6-C7-C8 179°; O6-C7-C8-C9 175°; C9 on C10 equatorial	0.098
4	H18-O1-N2-C3 20°; O1-N2-C3-C4 -174°; C4-C5-O6-C7 -5°; C5-O6-C7-C8 -77°; O6-C7-C8-C9 -61°; C9 on C10 equatorial; hydrogen bond O1-H···N17 2.08 Å	0.121
5	H18-O1-N2-C3 -102°; O1-N2-C3-C4 -159°; C4-C5-O6-C7 -11°; C5-O6-C7-C8 -114°; O6-C7-C8-C9 63°; C9 on C10 equatorial	0.139